# Calculated proton affinities of C=CCCCC=O (isolated molecules, 298.15 K, from a machine-learned potential, ±0.4 kcal/mol)

ion formed: atom; proton affinity (kcal/mol)
- C=CCCCC=[OH+]: O; 196.3